Calculated electron affinities of radicals (gas phase, 298.15 K, machine-learned potential, ±0.5 kcal/mol)

radical,anion,electron affinity (kcal/mol)
C1CC2SCNCC2[N]1,C1CC2SCNCC2[N-]1,24.1
O=C[C]1CCC(CO)C1,O=C[C-]1CCC(CO)C1,42.0
[CH2]C(=O)Nc1csnn1,[CH2-]C(=O)Nc1csnn1,50.6
[NH][SiH2]CCCO,[NH-][SiH2]CCCO,61.5
CC(=O)[N]c1csnn1,CC(=O)[N-]c1csnn1,73.7
[C]#Cc1cocc1SC,[C-]#Cc1cocc1SC,75.1